**Conformers of CC(=O)[C@H]1C[C@H](C)C(=O)O1 (calculated, gas phase, atoms numbered as in the SMILES, hydrogens last, ±0.1 kcal/mol)**

conformer: shape; relative energy (kcal/mol)
- 1: C1-C2-C4-C5 -133°; 0.00
- 2: C1-C2-C4-C5 -97°; 0.69
- 3: C1-C2-C4-C5 93°; 1.42
- 4: C1-C2-C4-C5 83°; 3.61